Conformers of CC[C@]1(Cl)CC[C@@]2([C@H](N)O)NC[C@](C)(S(C)(=O)=O)[C@H]2C1 (calculated, isolated molecules, atoms numbered as in the SMILES, hydrogens last, from a machine-learned potential, ±0.4 kJ/mol)

conformer	shape	energy above the lowest (kJ/mol)
1	C1-C2-C3-Cl4 -66°; C6-C7-C8-N9 -152°; C7-C8-N9-H31 -173°; C7-C8-O10-H33 35°; C12-C13-S15-C16 69°; hydrogen bond O10-H···N11 1.98 Å	0.00
2	C1-C2-C3-Cl4 -63°; C6-C7-C8-N9 58°; C7-C8-N9-H31 41°; C7-C8-O10-H33 98°; C12-C13-S15-C16 180°	3.43
3	C1-C2-C3-Cl4 65°; C6-C7-C8-N9 65°; C7-C8-N9-H31 41°; C7-C8-O10-H33 92°; C12-C13-S15-C16 63°; hydrogen bond N9-H···N11 2.26 Å	4.63
4	C1-C2-C3-Cl4 173°; C6-C7-C8-N9 -75°; C7-C8-N9-H31 174°; C7-C8-O10-H33 -55°; C12-C13-S15-C16 -65°; hydrogen bond O10-H···N11 2.15 Å	6.83
5	C1-C2-C3-Cl4 -62°; C6-C7-C8-N9 -67°; C7-C8-N9-H31 -168°; C7-C8-O10-H33 64°; C12-C13-S15-C16 178°; hydrogen bond O10-H···O17 1.88 Å	6.92